**Geometry (computed, isolated molecules, Å, at the energy minimum)**

22
C8H10N2O2
C 2.727 -2.128 0.822
H -2.308 1.680 0.220
H -1.987 1.123 -2.626
C 0.188 0.470 0.091
H -1.554 -0.663 0.650
H -1.070 -0.816 -1.040
N -0.117 2.220 2.054
H -2.335 2.536 -1.903
O 0.762 1.093 -1.027
O 0.789 -1.342 1.604
C 1.780 -2.260 1.780
C 1.131 -0.616 0.507
H 3.619 -2.721 0.724
C 0.047 1.451 1.206
N -1.809 1.680 -1.800
C -1.205 -0.107 -0.220
H 2.791 -0.632 -0.879
C 2.302 -1.045 -0.016
H 1.661 -2.919 2.619
H 0.028 1.557 -1.475
C -2.230 0.955 -0.590
H -3.210 0.483 -0.701
SMILES: N#C[C@](O)(CCN)c1ccco1

27
C9H15NO2
C -0.923 0.116 -0.218
O -3.561 1.116 -1.036
C -2.209 -0.715 -0.319
H 3.344 -1.009 -1.412
H -3.475 0.482 0.940
H 0.271 -1.513 0.509
H 2.011 1.534 1.305
H 1.621 0.744 -1.029
C 1.627 -0.050 -0.281
C 2.190 0.491 1.056
C -0.931 0.829 1.089
C 2.914 -0.891 -0.419
H -4.247 1.730 -0.772
H -1.716 1.427 -1.387
H -2.227 -1.144 -1.322
H -2.163 -1.534 0.400
H 4.284 -0.342 1.301
C 3.596 0.077 0.572
H 4.088 0.894 0.046
O -0.832 1.054 -1.269
C -3.483 0.064 -0.069
H -4.344 -0.600 -0.166
N -0.997 1.369 2.111
C 0.306 -0.787 -0.307
H 0.212 -1.337 -1.247
H 2.779 -1.876 0.031
H 1.863 -0.130 1.891
SMILES: N#C[C@](O)(CCO)CC1CCC1

24
C7H13NO3
H 2.680 -1.688 2.118
H -1.910 1.235 0.508
H 0.614 1.616 1.021
O 0.442 -0.535 -2.484
H 2.791 0.684 1.706
O 2.196 -1.282 1.397
C 1.888 0.072 1.745
N -1.284 -0.649 3.118
H 1.315 0.612 -0.254
H -1.615 -0.722 -2.654
H -2.044 1.607 -1.812
C -0.839 0.050 -2.604
C 0.878 0.593 0.744
O -0.139 -1.512 0.056
C -1.521 0.439 -0.129
H 0.404 -1.110 -1.711
H 1.478 0.112 2.756
C -0.914 -0.487 2.034
C -0.401 -0.252 0.658
H -2.322 -0.295 -0.243
H 0.663 -1.853 0.482
C -1.169 1.036 -1.492
H -0.840 0.579 -3.555
H -0.350 1.752 -1.404
SMILES: N#C[C@](O)(CCO)CCCO